Conformers of COC(=O)[C@H](Br)CCC(F)F (computed, isolated molecules, atoms numbered as in the SMILES, hydrogens last, from a machine-learned potential, ±0.1 kcal/mol)

| conformer | shape | relative energy (kcal/mol) |
| --- | --- | --- |
| 1 | C1-O2-C3-O4 0°; O2-C3-C5-Br6 -82°; C3-C5-C7-C8 -80°; C5-C7-C8-C9 60°; C7-C8-C9-F10 171° | 0.00 |
| 2 | C1-O2-C3-O4 -3°; O2-C3-C5-Br6 -85°; C3-C5-C7-C8 -177°; C5-C7-C8-C9 179°; C7-C8-C9-F10 -62° | 0.22 |
| 3 | C1-O2-C3-O4 -3°; O2-C3-C5-Br6 -83°; C3-C5-C7-C8 176°; C5-C7-C8-C9 54°; C7-C8-C9-F10 54° | 0.48 |
| 4 | C1-O2-C3-O4 -3°; O2-C3-C5-Br6 -77°; C3-C5-C7-C8 66°; C5-C7-C8-C9 178°; C7-C8-C9-F10 -59° | 0.76 |
| 5 | C1-O2-C3-O4 -4°; O2-C3-C5-Br6 -88°; C3-C5-C7-C8 -62°; C5-C7-C8-C9 -60°; C7-C8-C9-F10 -174° | 0.88 |